Reaction enthalpies from bond strengths, computed (isolated molecules, 298.15 K, bond dissociation enthalpies in kJ/mol, machine-learned potential, ±1.8 kJ/mol):

NC(CO)CBr + C (methane) → CN (methylamine) + OCCCBr: ΔH 39.1 kJ/mol
  broken: N-C in NC(CO)CBr 357.1, C-H in C (methane) 438.0
  formed: N-C in CN (methylamine) 352.4, C-H in OCCCBr 403.6